Computed conformers (isolated molecules, atoms numbered as in the SMILES, hydrogens last, ±0.1 kcal/mol)

C=C[C@H]1CO[C@@H]([N+](=O)[O-])[C@@H]1/C=C/c1nn[nH]n1:

conformer	shape	energy above the lowest (kcal/mol)
1	C1-C2-C3-C4 126°; O5-C6-N7-O8 28°; C6-C10-C11-C12 125°; C11-C12-C13-N14 -1°	0.00
2	C1-C2-C3-C4 126°; O5-C6-N7-O8 -155°; C6-C10-C11-C12 127°; C11-C12-C13-N14 -179°	0.67
3	C1-C2-C3-C4 126°; O5-C6-N7-O8 -152°; C6-C10-C11-C12 23°; C11-C12-C13-N14 -1°	0.84
4	C1-C2-C3-C4 6°; O5-C6-N7-O8 28°; C6-C10-C11-C12 124°; C11-C12-C13-N14 -1°	1.07
5	C1-C2-C3-C4 116°; O5-C6-N7-O8 24°; C6-C10-C11-C12 -125°; C11-C12-C13-N14 -178°	1.20

O=C1CC[C@H](C(F)(F)F)C[C@H]1c1ccccc1:

conformer	shape	energy above the lowest (kcal/mol)
1	C4-C5-C6-F7 58°; C10-C11-C12-C13 171°	0.00
2	C4-C5-C6-F7 57°; C10-C11-C12-C13 -107°	1.82
3	C4-C5-C6-F7 -61°; C10-C11-C12-C13 72°	2.73
4	C4-C5-C6-F7 172°; C10-C11-C12-C13 69°	3.14
5	C4-C5-C6-F7 172°; C10-C11-C12-C13 -161°	3.73